Reaction thermochemistry (computed, isolated molecules, 298.15 K, ±0.8 kcal/mol):

| reaction | heat of reaction (kcal/mol) | ΔG (kcal/mol) |
| --- | --- | --- |
| c1cc2cc(NCc3cnc4onnc4c3)ncc2[nH]1 + O[N+](=O)[O-] -> O=[N+]([O-])c1c[nH]c2cnc(NCc3cnc4onnc4c3)cc12 + O | -30.1 | -28.2 |
| c1cc2cc(NCc3cnc4onnc4c3)ncc2[nH]1 + ClCl -> Clc1c(CNc2cc3cc[nH]c3cn2)cnc2onnc12 + Cl | -28.4 | -27.5 |
| c1cc2cc(OC3CCCC4COCCC43)ccc2nn1 + ClCl -> Clc1cc2cc(OC3CCCC4COCCC43)ccc2nn1 + Cl | -27.8 | -27.1 |
| c1cc2cc(OC3CCCC4COCCC43)ccc2nn1 + O[N+](=O)[O-] -> O=[N+]([O-])c1cnnc2ccc(OC3CCCC4COCCC43)cc12 + O | -25.1 | -23.3 |
| c1cc2cc3[nH]cnc3cc2cn1 + O[N+](=O)[O-] -> O=[N+]([O-])c1c2cnccc2cc2[nH]cnc12 + O | -21.9 | -20.9 |
| c1cc2cc3[nH]cnc3cc2cn1 + O[N+](=O)[O-] -> O=[N+]([O-])c1cc2cc3[nH]cnc3cc2cn1 + O | -29.8 | -28.5 |
| c1cc2cc3cnncc3nc2cn1 + O[N+](=O)[O-] -> O=[N+]([O-])c1nccc2cc3cnncc3nc12 + O | -23.3 | -22.3 |
| c1cc2cc3cnncc3nc2cn1 + ClCl -> Clc1cc2cc3cnncc3nc2cn1 + Cl | -29.3 | -28.8 |
| c1cc2cc3nnncc3cc2nn1 + ClCl -> Clc1c2cnnnc2cc2ccnnc12 + Cl | -25.6 | -25.1 |
| c1cc2cc3nnncc3cc2nn1 + ClCl -> Clc1nnnc2cc3ccnnc3cc12 + Cl | -29.8 | -29.3 |
| c1cc2cc[nH]c2cn1 + ClCl -> Clc1nccc2cc[nH]c12 + Cl | -32.9 | -32.4 |
| c1cc2cc[nH]c2cn1 + O[N+](=O)[O-] -> O=[N+]([O-])c1cc2ccncc2[nH]1 + O | -28.2 | -26.8 |
| c1cc2cc[nH]c2nn1 + ClCl -> Clc1cc2ccnnc2[nH]1 + Cl | -27.0 | -26.6 |
| c1cc2cc[nH]c2nn1 + ClCl -> Clc1c[nH]c2nnccc12 + Cl | -26.2 | -25.9 |
| c1cc2ccc3c(c2nn1)CNCC3 + O[N+](=O)[O-] -> O=[N+]([O-])c1cc2c(c3nnccc13)CNCC2 + O | -26.9 | -25.5 |
| c1cc2ccc3c(c2nn1)CNCC3 + ClCl -> Clc1cnnc2c3c(ccc12)CCNC3 + Cl | -29.0 | -28.5 |
| c1cc2ccc3cncnc3c2nn1 + O[N+](=O)[O-] -> O=[N+]([O-])c1cc2cncnc2c2nnccc12 + O | -24.5 | -23.1 |
| c1cc2ccc3cncnc3c2nn1 + ClCl -> Clc1cc2cncnc2c2nnccc12 + Cl | -28.2 | -27.7 |
| c1cc2ccc3nccnc3c2cn1 + ClCl -> Clc1cncc2c1ccc1nccnc12 + Cl | -28.3 | -27.8 |
| c1cc2ccc3nccnc3c2cn1 + ClCl -> Clc1cc2ccc3nccnc3c2cn1 + Cl | -30.4 | -29.9 |
| c1cc2ccncc2cn1 + ClCl -> Clc1nccc2ccncc12 + Cl | -30.5 | -30.4 |
| c1cc2ccncc2cn1 + ClCl -> Clc1cncc2cnccc12 + Cl | -28.4 | -28.3 |
| c1cc2ccoc2cn1 + O[N+](=O)[O-] -> O=[N+]([O-])c1cc2ccoc2cn1 + O | -29.0 | -27.7 |
| c1cc2ccoc2cn1 + ClCl -> Clc1cc2ccoc2cn1 + Cl | -30.0 | -29.5 |